Vibrations of COC(=O)/C=N\CC(N)=O, C5H8N2O3 (computed, gas phase, harmonic):

Harmonic vibrations (cm^-1): 16, 48, 93, 110, 148, 173, 224, 262, 300, 356, 396, 471, 525, 533, 589, 675, 718, 765, 895, 916, 949, 999, 1011, 1036, 1107, 1186, 1217, 1246, 1255, 1339, 1393, 1411, 1428, 1480, 1497, 1506, 1600, 1708, 1773, 1792, 3068, 3070, 3114, 3150, 3154, 3190, 3601, 3747
Zero-point energy: 3.797 eV
Entropy at 298.15 K (vibrations below 60 cm^-1 counted as 60): 431.2 J/(mol K)
Rotational constants (GHz): 4.403, 0.543, 0.486